# Isomers of C5H9ClN2O2S (computed, gas phase, 298.15 K, ±0.2 kcal/mol)

| isomer | relative enthalpy (kcal/mol) |
| --- | --- |
| CCO[C@H]1S[C@]1(Cl)N/C=N/O | 5.5 |
| CCO[C@H]1S[C@@]1(Cl)N/C=N/O | 3.5 |
| CCO[C@H]1S[C@]1(Cl)N/C=N\O | 2.0 |
| CCO[C@H]1S[C@@]1(Cl)N/C=N\O | 0.0 |